**Conformers, calculated (isolated molecules, atoms numbered as in the SMILES, hydrogens last, machine-learned potential, ±0.1 kcal/mol)**

**CC(=O)[C@]1(Br)O[C@@H](CNN)CN1C**

conformer,shape,ΔE (kcal/mol)
1,C1-C2-C4-Br5 81°; O6-C7-C8-N9 -59°; C7-C8-N9-N10 -61°; C8-N9-N10-H21 -84°,0.00
2,C1-C2-C4-Br5 80°; O6-C7-C8-N9 -71°; C7-C8-N9-N10 178°; C8-N9-N10-H21 -86°,0.58
3,C1-C2-C4-Br5 80°; O6-C7-C8-N9 -69°; C7-C8-N9-N10 178°; C8-N9-N10-H21 89°,1.65
4,C1-C2-C4-Br5 81°; O6-C7-C8-N9 -177°; C7-C8-N9-N10 -179°; C8-N9-N10-H21 -165°,3.24

**CC(=O)[C@]1(C#N)C[C@H](C#Cn2ncnn2)[C@@H]2SC[C@]21CCC(F)F**

conformer,shape,ΔE (kcal/mol)
1,C1-C2-C4-C5 -50°; C18-C19-C20-C21 -48°; C19-C20-C21-C22 178°; C20-C21-C22-F23 -62°,0.00
2,C1-C2-C4-C5 -48°; C18-C19-C20-C21 -46°; C19-C20-C21-C22 175°; C20-C21-C22-F23 -62°,0.14
3,C1-C2-C4-C5 -37°; C18-C19-C20-C21 65°; C19-C20-C21-C22 -129°; C20-C21-C22-F23 -176°,0.46
4,C1-C2-C4-C5 -19°; C18-C19-C20-C21 41°; C19-C20-C21-C22 67°; C20-C21-C22-F23 -64°,1.41

**CC(=O)[C@]1(C#N)C[C@H]1[C@@H](Sc1nc(C)cs1)C(N)=O**

conformer,shape,ΔE (kcal/mol)
1,C1-C2-C4-C5 -5°; C7-C8-C9-S10 148°; C8-C9-S10-C11 -140°; C9-S10-C11-N12 -27°; C8-C9-C17-N18 159°; hydrogen bond N18-H···N12 2.08 Å,0.00
2,C1-C2-C4-C5 1°; C7-C8-C9-S10 147°; C8-C9-S10-C11 36°; C9-S10-C11-N12 58°; C8-C9-C17-N18 -74°; hydrogen bond N18-H···N12 2.02 Å,0.55
3,C1-C2-C4-C5 -1°; C7-C8-C9-S10 156°; C8-C9-S10-C11 -166°; C9-S10-C11-N12 -5°; C8-C9-C17-N18 -99°,2.70

**CC(=O)[C@]1(C#N)CCCC[C@H](C(F)(F)F)C[C@H]1C(C)C**

conformer,shape,ΔE (kcal/mol)
1,C1-C2-C4-C5 26°; C10-C11-C12-F13 -59°; C16-C17-C18-C19 -64°,0.00
2,C1-C2-C4-C5 -1°; C10-C11-C12-F13 56°; C16-C17-C18-C19 -71°,1.03
3,C1-C2-C4-C5 10°; C10-C11-C12-F13 -59°; C16-C17-C18-C19 68°,1.08
4,C1-C2-C4-C5 173°; C10-C11-C12-F13 176°; C16-C17-C18-C19 -68°,1.72
5,C1-C2-C4-C5 169°; C10-C11-C12-F13 61°; C16-C17-C18-C19 -154°,4.09

**CC(=O)[C@]1(C#N)CCCC[C@H](C(F)(F)F)C[C@@H]1C(C)C**

conformer,shape,ΔE (kcal/mol)
1,C1-C2-C4-C5 23°; C10-C11-C12-F13 56°; C16-C17-C18-C19 -174°,0.00
2,C1-C2-C4-C5 -12°; C10-C11-C12-F13 -64°; C16-C17-C18-C19 76°,0.47
3,C1-C2-C4-C5 17°; C10-C11-C12-F13 170°; C16-C17-C18-C19 -63°,1.66
4,C1-C2-C4-C5 174°; C10-C11-C12-F13 -65°; C16-C17-C18-C19 178°,2.61

**CC(=O)[C@]1(C(=O)O)C[C@H](CCc2ccsn2)CCN1**

conformer,shape,ΔE (kcal/mol)
1,C1-C2-C4-C5 43°; C2-C4-C5-O6 -86°; C4-C5-O7-H23 6°; C8-C9-C10-C11 -74°; C9-C10-C11-C12 65°; C2 on C4 equatorial; C5 on C4 axial; C10 on C9 equatorial; hydrogen bond O7-H···N19 1.89 Å,0.00
2,C1-C2-C4-C5 60°; C2-C4-C5-O6 -85°; C4-C5-O7-H23 5°; C8-C9-C10-C11 -73°; C9-C10-C11-C12 65°; C2 on C4 equatorial; C5 on C4 axial; C10 on C9 equatorial; hydrogen bond O7-H···N19 1.87 Å,0.01
3,C1-C2-C4-C5 -154°; C2-C4-C5-O6 -107°; C4-C5-O7-H23 -177°; C8-C9-C10-C11 172°; C9-C10-C11-C12 -179°; C2 on C4 equatorial; C5 on C4 axial; C10 on C9 equatorial,3.52
4,C1-C2-C4-C5 -132°; C2-C4-C5-O6 140°; C4-C5-O7-H23 12°; C8-C9-C10-C11 178°; C9-C10-C11-C12 -56°; hydrogen bond O7-H···O3 1.75 Å; hydrogen bond N19-H···O6 2.08 Å,4.34
5,C1-C2-C4-C5 -142°; C2-C4-C5-O6 143°; C4-C5-O7-H23 14°; C8-C9-C10-C11 -46°; C9-C10-C11-C12 -61°; hydrogen bond O7-H···O3 1.72 Å; hydrogen bond N19-H···O6 2.08 Å,4.53